Conformers, calculated (isolated molecules, atoms numbered as in the SMILES, hydrogens last, ±0.1 kcal/mol):

CS[C@@H]1CS[C@H]2CCCC[C@]2(C(C)C)C1:

conformer: shape | ΔE (kcal/mol)
1: C1-S2-C3-C4 -72°; C10-C11-C12-C13 86°; S2 on C3 equatorial; C7 on C6 equatorial; C10 on C11 equatorial; C12 on C11 axial; S5 on C6 equatorial; C12 on C11 axial; C15 on C11 equatorial | 0.00
2: C1-S2-C3-C4 -70°; C10-C11-C12-C13 -77°; S2 on C3 equatorial; C7 on C6 equatorial; C10 on C11 equatorial; C12 on C11 axial; S5 on C6 equatorial; C12 on C11 axial; C15 on C11 equatorial | 0.50
3: C1-S2-C3-C4 -164°; C10-C11-C12-C13 85°; S2 on C3 equatorial; C7 on C6 equatorial; C10 on C11 equatorial; C12 on C11 axial; S5 on C6 equatorial; C12 on C11 axial; C15 on C11 equatorial | 0.57
4: C1-S2-C3-C4 68°; C10-C11-C12-C13 85°; S2 on C3 equatorial; C7 on C6 equatorial; C10 on C11 equatorial; C12 on C11 axial; S5 on C6 equatorial; C12 on C11 axial; C15 on C11 equatorial | 0.84

CS[C@@H]1CS[C@@H]2NCC[C@@](CO[C@@]3(C)CCSC3)(NN)[C@H]12:

1: C1-S2-C3-C4 -82°; C9-C10-C11-O12 176°; C10-C11-O12-C13 -175°; C11-O12-C13-C14 62°; C9-C10-N19-N20 -62°; S5 on C6 equatorial; C11 on C10 equatorial; N19 on C10 axial; C3 on C21 axial | 0.00
2: C1-S2-C3-C4 -86°; C9-C10-C11-O12 179°; C10-C11-O12-C13 -166°; C11-O12-C13-C14 -56°; C9-C10-N19-N20 -60°; S5 on C6 equatorial; C11 on C10 equatorial; N19 on C10 axial; C3 on C21 axial | 1.62
3: C1-S2-C3-C4 -84°; C9-C10-C11-O12 176°; C10-C11-O12-C13 -177°; C11-O12-C13-C14 -63°; C9-C10-N19-N20 -62°; S5 on C6 equatorial; C11 on C10 equatorial; N19 on C10 axial; C3 on C21 axial | 2.80
4: C1-S2-C3-C4 -69°; C9-C10-C11-O12 56°; C10-C11-O12-C13 -174°; C11-O12-C13-C14 -169°; C9-C10-N19-N20 57°; S5 on C6 axial; C11 on C10 axial; N19 on C10 equatorial; C3 on C21 equatorial | 5.51

CS[C@@H]1CS[C@@H]2NCC[C@](CO[C@@]3(C)CCSC3)(NN)[C@H]12:

1: C1-S2-C3-C4 -71°; C9-C10-C11-O12 -42°; C10-C11-O12-C13 173°; C11-O12-C13-C14 62°; C9-C10-N19-N20 62°; S5 on C6 equatorial; C11 on C10 axial; N19 on C10 equatorial; C3 on C21 axial | 0.00
2: C1-S2-C3-C4 -71°; C9-C10-C11-O12 66°; C10-C11-O12-C13 -162°; C11-O12-C13-C14 -168°; C9-C10-N19-N20 56°; S5 on C6 equatorial; C11 on C10 axial; N19 on C10 equatorial; C3 on C21 axial | 0.30
3: C1-S2-C3-C4 -80°; C9-C10-C11-O12 -68°; C10-C11-O12-C13 164°; C11-O12-C13-C14 60°; C9-C10-N19-N20 163°; S5 on C6 equatorial; C11 on C10 axial; N19 on C10 equatorial; C3 on C21 axial | 0.46
4: C1-S2-C3-C4 -71°; C9-C10-C11-O12 173°; C10-C11-O12-C13 164°; C11-O12-C13-C14 57°; C9-C10-N19-N20 57°; S5 on C6 equatorial; C11 on C10 axial; N19 on C10 equatorial; C3 on C21 axial | 0.81
5: C1-S2-C3-C4 -85°; C9-C10-C11-O12 -179°; C10-C11-O12-C13 169°; C11-O12-C13-C14 62°; C9-C10-N19-N20 -55°; S5 on C6 equatorial; C11 on C10 axial; N19 on C10 equatorial; C3 on C21 axial | 1.11

CS[C@@H]1CS[C@H]2NCC[C@@](CO[C@@]3(C)CCSC3)(NN)[C@@H]21:

1: C1-S2-C3-C4 -121°; C9-C10-C11-O12 57°; C10-C11-O12-C13 162°; C11-O12-C13-C14 56°; C9-C10-N19-N20 -174° | 0.00
2: C1-S2-C3-C4 -77°; C9-C10-C11-O12 60°; C10-C11-O12-C13 172°; C11-O12-C13-C14 -72°; C9-C10-N19-N20 -178° | 1.31
3: C1-S2-C3-C4 -75°; C9-C10-C11-O12 58°; C10-C11-O12-C13 170°; C11-O12-C13-C14 56°; C9-C10-N19-N20 -180° | 2.83
4: C1-S2-C3-C4 41°; C9-C10-C11-O12 57°; C10-C11-O12-C13 166°; C11-O12-C13-C14 -73°; C9-C10-N19-N20 -179° | 5.04
5: C1-S2-C3-C4 -79°; C9-C10-C11-O12 167°; C10-C11-O12-C13 -165°; C11-O12-C13-C14 -166°; C9-C10-N19-N20 72° | 6.00

CS[C@@H]1CSC[C@@H]1C(F)F:

1: C1-S2-C3-C4 -144°; C6-C7-C8-F9 61° | 0.00
2: C1-S2-C3-C4 -77°; C6-C7-C8-F9 178° | 0.47
3: C1-S2-C3-C4 -67°; C6-C7-C8-F9 65° | 1.37
4: C1-S2-C3-C4 37°; C6-C7-C8-F9 61° | 1.51
5: C1-S2-C3-C4 -175°; C6-C7-C8-F9 158° | 1.73

CS[C@@H]1CSCC[C@@H](OC(=O)[C@@H]2CCNCO2)[C@H]1C=O:

1: C1-S2-C3-C4 -77°; C7-C8-O9-C10 -77°; C8-O9-C10-O11 0°; O9-C10-C12-C13 94°; C8-C18-C19-O20 -8°; C10 on C12 equatorial | 0.00
2: C1-S2-C3-C4 74°; C7-C8-O9-C10 -81°; C8-O9-C10-O11 -2°; O9-C10-C12-C13 -66°; C8-C18-C19-O20 149°; C10 on C12 equatorial | 2.99
3: C1-S2-C3-C4 -73°; C7-C8-O9-C10 -154°; C8-O9-C10-O11 0°; O9-C10-C12-C13 93°; C8-C18-C19-O20 -93°; C10 on C12 equatorial | 3.07
4: C1-S2-C3-C4 -72°; C7-C8-O9-C10 -144°; C8-O9-C10-O11 0°; O9-C10-C12-C13 -65°; C8-C18-C19-O20 172°; C10 on C12 equatorial | 4.75
5: C1-S2-C3-C4 52°; C7-C8-O9-C10 -87°; C8-O9-C10-O11 5°; O9-C10-C12-C13 131°; C8-C18-C19-O20 3°; C10 on C12 axial | 6.41